## Bonds broken and formed, computed (gas phase, 298.15 K, bond dissociation enthalpies in kJ/mol, from a machine-learned potential, ±2 kJ/mol)

C#CCC(=O)OC(=O)CC#C + N → C#CCN + C#CCC(=O)OC=O; broken C-C in C#CCC(=O)OC(=O)CC#C 324, N-H in N 449; formed C-N in C#CCN 309, C-H in C#CCC(=O)OC=O 410; ΔH 773 - 719 = 54 kJ/mol

O=C(O)c1csc(C(=O)O)n1 + OO → O=C(O)O + O=C(O)c1nc(O)cs1; broken C-C in O=C(O)c1csc(C(=O)O)n1 447, O-O in OO 210; formed C-O in O=C(O)O 465, C-O in O=C(O)c1nc(O)cs1 484; ΔH 657 - 949 = -292 kJ/mol